Geometry, computed (isolated molecules, Å, at the energy minimum)

17
C6H7BrF2O
H 1.9303 -2.2255 -0.4391
C -0.8714 1.2109 1.6439
H -0.5664 0.1878 1.7837
C 1.5948 0.3398 -0.6643
O -1.0962 1.2236 -0.7512
H 1.4109 1.3973 -0.7792
H -1.4614 -0.6815 -0.0419
H -1.4050 2.8414 0.4114
F 0.2606 -2.7222 -1.4095
C -1.1304 1.7991 0.4765
C 0.5922 -0.5326 -0.6409
C 0.8696 -1.9840 -0.4406
H -1.2103 -0.4949 -1.7763
F 0.3360 -2.3998 0.7451
C -0.8602 -0.1708 -0.7984
H 2.6186 0.0099 -0.5567
Br -1.0118 2.2017 3.2376

Structure: C=C(CO/C=C/Br)C(F)F

27
C10H12ClNO3
N 0.3193 1.4734 1.7980
H -1.2621 1.0697 0.5026
H -2.3643 -2.0071 -3.4018
H 1.3988 -0.1946 -4.3129
C 0.8981 -0.3150 -2.2209
O -1.0797 0.2372 3.0648
H -1.9379 -1.6642 -0.9744
H 0.2337 1.6376 -0.2476
H 1.1730 2.4424 3.9879
O -0.5501 -1.3777 0.9299
C -1.2171 -1.3341 -1.7068
C -0.5086 -1.1136 -3.9856
C 0.2020 -0.4636 0.2008
Cl -0.7996 -1.3548 -5.6759
H -0.3301 2.0460 4.8468
H 1.1746 1.9971 1.8003
C 0.6720 -0.5064 -3.5777
H -0.8091 -0.9614 1.7721
H 1.8181 0.1468 -1.8907
O 1.5787 -0.5633 0.5126
C -0.1760 0.9910 0.5244
H 0.9630 0.8585 4.7617
H 1.8076 -1.4937 0.4333
C -1.4560 -1.5318 -3.0627
C -0.1683 1.0564 2.9840
C -0.0407 -0.7273 -1.2758
C 0.4608 1.6527 4.2134

Structure: CC(=O)NCC(O)(O)c1ccc(Cl)cc1

27
C11H13FO2
C 0.3452 0.1449 -0.9991
C 4.0292 -1.2122 0.7778
C 0.2087 0.4254 0.3669
C -1.9504 0.7665 -1.3871
H -0.6155 0.1052 -2.9210
H 2.2562 0.7013 0.9319
F 4.0709 -1.1354 -0.6244
O 0.5752 -2.0038 1.9020
H 4.9192 -1.7581 1.0827
C 1.3685 0.1973 1.3059
C -2.1075 1.0423 -0.0350
H -0.2299 -1.5049 1.7293
C 2.7964 -1.8992 1.2337
H -4.1493 2.3103 -1.4061
C -0.7147 0.3167 -1.8662
H -3.0470 1.3944 0.3613
H -4.8411 1.3457 -2.7284
H 1.1295 0.6193 2.2850
C 1.6395 -1.2708 1.4688
H 4.1028 -0.1910 1.1448
H -1.1464 1.1009 1.8791
O -2.9286 0.9014 -2.3188
H 2.8161 -2.9744 1.3464
C -1.0217 0.8683 0.8285
H 1.2946 -0.2169 -1.3739
H -4.6016 0.6098 -1.1287
C -4.1984 1.3170 -1.8554

Structure: COc1ccc(C/C(O)=C\CF)cc1

32
C13H8F4N4O3
H 0.8675 -2.9621 -0.0676
N 1.6374 0.5083 -1.0143
C 1.4950 -0.4307 -1.9318
N 2.2479 2.8784 -0.8656
C 2.2190 1.8602 -2.8828
C -2.5993 -0.4766 -0.3658
O -3.5853 0.3793 3.4405
C -0.7311 -0.9810 1.5918
F -0.1346 -1.3228 3.8768
C 2.5696 3.6758 -1.8283
O 1.1199 -1.6752 -1.5734
H -1.9344 -0.5395 3.9464
F 1.3256 -0.3973 2.6026
H 1.7000 -1.4649 0.3900
C 0.8770 -1.8820 -0.1825
H -3.8471 0.3249 1.1687
C -2.8985 -0.1230 0.9289
C 0.3278 -1.2861 2.6160
C -1.3972 -1.0434 -0.7353
C 1.7100 -0.2315 -3.3174
F 0.8811 -2.4917 2.4040
C -0.4503 -1.2858 0.2495
F -3.5183 -0.2509 -1.3134
N 2.0825 0.9438 -3.8156
H -1.2039 -1.2822 -1.7689
C 2.0124 1.6811 -1.5245
O 2.5827 3.1579 -3.0883
H 1.5695 -1.0553 -4.0016
C -1.9553 -0.3655 1.9270
N -2.2123 0.1071 3.2268
H 2.8311 4.7161 -1.7488
H -3.5887 1.3150 3.6568

Structure: ONc1cc(F)cc(COc2cnc3ocnc3n2)c1C(F)(F)F